**Reaction thermochemistry, calculated (isolated molecules, 298.15 K, ±2 kJ/mol)**

| reaction | type | ΔH (kJ/mol) |
| --- | --- | --- |
| NC1CCCS(=O)CC1 + water (O) -> NC1CCCSCC1 + hydrogen peroxide (OO) | reverse of the oxidation of the sulfur atom with hydrogen peroxide | 217.8 |
| NC1CCCSC(Cl)C1 + hydrogen chloride (Cl) -> NC1CCCSCC1 + chlorine (ClCl) | reverse of the chlorination of a saturated carbon | 119.8 |
| NC1CCN1CC=O + hydrogen ([H][H]) -> NC1CCN1CCO | reverse of the loss of hydrogen from the alcohol | -89.4 |
| ethanol (CCO) + CN1CCC1N -> NC1CCN1CCO + methane (C) | reverse of the exchange of groups with methane | -32.7 |
| NC1CCNC(Cl)NC1 + hydrogen chloride (Cl) -> NC1CCNCNC1 + chlorine (ClCl) | reverse of the chlorination of a saturated carbon | 154.4 |
| NC1CNCNC(Cl)C1 + hydrogen chloride (Cl) -> NC1CCNCNC1 + chlorine (ClCl) | reverse of the chlorination of a saturated carbon | 142.2 |
| NC1(Cl)CCOCN1 + hydrogen chloride (Cl) -> NC1CCOCN1 + chlorine (ClCl) | reverse of the chlorination of a saturated carbon | 152.2 |
| NC1CC(Cl)OCN1 + hydrogen chloride (Cl) -> NC1CCOCN1 + chlorine (ClCl) | reverse of the chlorination of a saturated carbon | 141.7 |
| NC1CCS(=O)C1 + water (O) -> NC1CCSC1 + hydrogen peroxide (OO) | reverse of the oxidation of the sulfur atom with hydrogen peroxide | 211.2 |
| NC1CCSC1Cl + hydrogen chloride (Cl) -> NC1CCSC1 + chlorine (ClCl) | reverse of the chlorination of a saturated carbon | 127.7 |
| NC1(Cl)CCSCC1 + hydrogen chloride (Cl) -> NC1CCSCC1 + chlorine (ClCl) | reverse of the chlorination of a saturated carbon | 157.9 |
| NC1CCSCC1Cl + hydrogen chloride (Cl) -> NC1CCSCC1 + chlorine (ClCl) | reverse of the chlorination of a saturated carbon | 135.8 |
| NC1CC(Cl)SCCCN1 + hydrogen chloride (Cl) -> NC1CCSCCCN1 + chlorine (ClCl) | reverse of the chlorination of a saturated carbon | 126.0 |
| NC1CCSCC(Cl)CN1 + hydrogen chloride (Cl) -> NC1CCSCCCN1 + chlorine (ClCl) | reverse of the chlorination of a saturated carbon | 136.2 |
| NC1CNC(NO)C1Cl + hydrogen chloride (Cl) -> NC1CNC(NO)C1 + chlorine (ClCl) | reverse of the chlorination of a saturated carbon | 120.5 |
| NC1CNC(Cl)(NO)C1 + hydrogen chloride (Cl) -> NC1CNC(NO)C1 + chlorine (ClCl) | reverse of the chlorination of a saturated carbon | 143.0 |
| NC1CNCC(=O)C1 + hydrogen ([H][H]) -> NC1CNCC(O)C1 | reverse of the loss of hydrogen from the alcohol | -75.2 |
| NC1C=CCNC1 + water (O) -> NC1CNCC(O)C1 | reverse of the loss of water | -59.9 |
| NC1c2nnsc2NC1Cl + hydrogen chloride (Cl) -> NC1CNc2snnc21 + chlorine (ClCl) | reverse of the chlorination of a saturated carbon | 132.1 |
| NC1(Cl)CNc2snnc21 + hydrogen chloride (Cl) -> NC1CNc2snnc21 + chlorine (ClCl) | reverse of the chlorination of a saturated carbon | 136.9 |
| NC1=CCCOC1 + hydrogen bromide (Br) -> NC1COCCC1Br | reverse of the loss of hydrogen bromide | -62.5 |
| NC1C=CCOC1 + hydrogen bromide (Br) -> NC1COCCC1Br | reverse of the loss of hydrogen bromide | -82.9 |
| C=CC1CSCC1N + water (O) -> NC1CSCC1CCO | reverse of the loss of water | -43.2 |
| CCC1CSCC1N + methanol (CO) -> NC1CSCC1CCO + methane (C) | reverse of the exchange of groups with methane | -33.8 |